Calculated vibrations (isolated molecules, harmonic)

NS(=O)(=O)c1cccc(S(=O)(=O)c2conc2NO)c1, C9H9N3O6S2

Frequencies (harmonic, cm-1): 14, 18, 37, 52, 101, 112, 143, 152, 174, 180, 190, 224, 257, 285, 292, 302, 331, 337, 380, 414, 433, 453, 455, 471, 484, 520, 537, 568, 579, 606, 612, 642, 679, 695, 708, 784, 811, 816, 892, 896, 902, 905, 926, 937, 958, 1011, 1014, 1040, 1087, 1103, 1110, 1132, 1153, 1172, 1189, 1202, 1216, 1293, 1303, 1337, 1359, 1384, 1420, 1451, 1481, 1502, 1506, 1540, 1589, 1622, 1627, 1633, 3201, 3212, 3213, 3220, 3276, 3533, 3545, 3663, 3721
Zero-point energy: 522.3 kJ/mol
Entropy at 298.15 K (vibrations below 60 cm^-1 counted as 60): 575.3 J/(mol K)
Rotational constants (GHz): 0.589, 0.162, 0.156

NS(=O)(=O)c1cccc(S)c1, C6H7NO2S2

Frequencies (harmonic, cm-1): 34, 109, 132, 138, 187, 248, 275, 298, 321, 391, 432, 443, 479, 486, 556, 585, 626, 685, 696, 802, 807, 879, 904, 928, 940, 999, 1013, 1084, 1107, 1118, 1153, 1189, 1212, 1300, 1336, 1427, 1450, 1502, 1592, 1618, 1629, 2718, 3185, 3199, 3202, 3216, 3538, 3658
Zero-point energy: 333.9 kJ/mol
Entropy at 298.15 K (vibrations below 60 cm^-1 counted as 60): 427.8 J/(mol K)
Rotational constants (GHz): 1.720, 0.509, 0.427

NS(=O)(=O)c1cccc2c(F)cncc12, C9H7FN2O2S

Frequencies (harmonic, cm-1): 61, 66, 148, 156, 168, 187, 253, 258, 299, 318, 338, 418, 462, 476, 482, 531, 540, 550, 566, 607, 610, 643, 668, 763, 787, 831, 834, 891, 902, 918, 952, 957, 1009, 1073, 1091, 1120, 1154, 1184, 1197, 1237, 1247, 1299, 1341, 1403, 1412, 1436, 1454, 1471, 1539, 1592, 1611, 1635, 1670, 3201, 3204, 3217, 3218, 3223, 3535, 3650
Zero-point energy: 407.1 kJ/mol
Entropy at 298.15 K (vibrations below 60 cm^-1 counted as 60): 457.4 J/(mol K)
Rotational constants (GHz): 1.096, 0.408, 0.316